**Electron affinities of radicals, calculated (gas phase, 298.15 K, from a machine-learned potential, ±1.8 kJ/mol)**

| radical | anion | electron affinity (kJ/mol) |
| --- | --- | --- |
| N#C[C]1CCCC(F)O1 | N#C[C-]1CCCC(F)O1 | 138.5 |
| COCC(=O)[CH]O | COCC(=O)[CH-]O | 151.5 |
| CO[CH]C(=O)CO | CO[CH-]C(=O)CO | 171.3 |
| O=C([CH]Br)CBr | O=C([CH-]Br)CBr | 235.9 |
| COCC(=O)C[O] | COCC(=O)C[O-] | 236.8 |
| CCC(O)C(C)[O] | CCC(O)C(C)[O-] | 243.2 |
| CCC([O])C(C)O | CCC([O-])C(C)O | 245.5 |
| [CH2]C(=O)N=CC(=O)O | [CH2-]C(=O)N=CC(=O)O | 279.1 |
| [C]#CCC[SiH3] | [C-]#CCC[SiH3] | 292.8 |
| CC(=O)N=CC([O])=O | CC(=O)N=CC(=O)[O-] | 415.1 |